Reaction energies, calculated (isolated molecules, 298.15 K, from a machine-learned potential, ±0.03 eV)

reaction	ΔH (eV)
OCc1cncc(Br)c1 + ClCl ⇌ OC(Cl)c1cncc(Br)c1 + Cl	-1.401
OC(CBr)CCc1ccccc1 + ClCl ⇌ OC(CBr)C(Cl)Cc1ccccc1 + Cl	-1.289
C=C(C)CNC(=O)CCC(C)=O + CO ⇌ C=C(C)CNC(=O)CCC(C)(O)OC	-0.449
NS(=O)(=O)C(F)=CC(Sc1ccccc1)c1cccnn1 + Cl ⇌ NS(=O)(=O)C(F)C(Cl)C(Sc1ccccc1)c1cccnn1	-0.537